**Bond strengths of CC(=O)CC=Cc1cccc(N)c1, calculated (isolated molecules, 298.15 K, from a machine-learned potential, ±0.6 kcal/mol)**

bond,radicals formed,bond dissociation enthalpy (kcal/mol)
C-C,C[C]=O + [CH2]C=Cc1cccc(N)c1,64.1
C-H,CC(=O)[CH]C=Cc1cccc(N)c1 + [H],75.9
C-C,[CH3] + Nc1cccc(C=CC[C]=O)c1,84.2
N-H,CC(=O)CC=Cc1cccc([NH])c1 + [H],91.1
C-C,[CH2]C(C)=O + [CH]=Cc1cccc(N)c1,95.0
C-H,[CH2]C(=O)CC=Cc1cccc(N)c1 + [H],96.1
C-H,CC(=O)CC=[C]c1cccc(N)c1 + [H],104.0
C-N,CC(=O)CC=Cc1c[c]ccc1 + [NH2],104.1
C-H,CC(=O)C[C]=Cc1cccc(N)c1 + [H],108.6
C-H,CC(=O)CC=Cc1[c]c(N)ccc1 + [H],111.7
C-H,CC(=O)CC=Cc1c[c]cc(N)c1 + [H],112.6
C-H,CC(=O)CC=Cc1cc[c]c(N)c1 + [H],113.5
C-H,CC(=O)CC=Cc1[c]ccc(N)c1 + [H],113.9
C-C,[CH]=CCC(C)=O + Nc1c[c]ccc1,116.5